## Conformers, calculated (isolated molecules, atoms numbered as in the SMILES, hydrogens last, from a machine-learned potential, ±0.4 kJ/mol)

### CC(=O)COS(C)(=O)=O

conformer  shape                                                   energy above the lowest (kJ/mol)
1          C1-C2-C4-O5 -173°; C2-C4-O5-S6 77°; C4-O5-S6-C7 -116°   0.0
2          C1-C2-C4-O5 1°; C2-C4-O5-S6 -102°; C4-O5-S6-C7 -172°    6.5
3          C1-C2-C4-O5 -5°; C2-C4-O5-S6 179°; C4-O5-S6-C7 180°     8.6
4          C1-C2-C4-O5 -180°; C2-C4-O5-S6 -180°; C4-O5-S6-C7 180°  10.3

### CC(=O)NCSSCc1ccncc1

conformer  shape                                                                                     energy above the lowest (kJ/mol)
1          C1-C2-N4-C5 168°; C2-N4-C5-S6 -96°; N4-C5-S6-S7 44°; C5-S6-S7-C8 78°; S6-S7-C8-C9 -176°   0.0
2          C1-C2-N4-C5 178°; C2-N4-C5-S6 -77°; N4-C5-S6-S7 -105°; C5-S6-S7-C8 98°; S6-S7-C8-C9 -59°  1.1
3          C1-C2-N4-C5 -171°; C2-N4-C5-S6 86°; N4-C5-S6-S7 58°; C5-S6-S7-C8 90°; S6-S7-C8-C9 -61°    6.6
4          C1-C2-N4-C5 -169°; C2-N4-C5-S6 83°; N4-C5-S6-S7 -123°; C5-S6-S7-C8 85°; S6-S7-C8-C9 54°   7.6
5          C1-C2-N4-C5 24°; C2-N4-C5-S6 68°; N4-C5-S6-S7 55°; C5-S6-S7-C8 -90°; S6-S7-C8-C9 -50°     10.7

### CC(C)(C)c1nncc(O[C@@H]2CCCCS2)n1

conformer  shape                                                                               energy above the lowest (kJ/mol)
1          C1-C2-C5-N6 0°; C8-C9-O10-C11 -174°; C9-O10-C11-C12 -161°; O10 on C11 axial         0.0
2          C1-C2-C5-N6 122°; C8-C9-O10-C11 -179°; C9-O10-C11-C12 -83°; O10 on C11 axial        4.6
3          C1-C2-C5-N6 123°; C8-C9-O10-C11 -176°; C9-O10-C11-C12 -157°; O10 on C11 equatorial  10.8
4          C1-C2-C5-N6 -58°; C8-C9-O10-C11 -176°; C9-O10-C11-C12 -168°                         16.1